**Conformers (computed, isolated molecules, atoms numbered as in the SMILES, hydrogens last, ±0.004 eV)**

**CO[C@@H]1CC[C@H](CCC[C@H]2CCCCO2)C1**

conformer: shape | relative energy (eV)
1: C1-O2-C3-C4 -70°; C5-C6-C7-C8 64°; C6-C7-C8-C9 180°; C7-C8-C9-C10 -179°; C8-C9-C10-C11 176°; C9 on C10 equatorial | 0.000
2: C1-O2-C3-C4 -173°; C5-C6-C7-C8 63°; C6-C7-C8-C9 180°; C7-C8-C9-C10 176°; C8-C9-C10-C11 65°; C9 on C10 equatorial | 0.025
3: C1-O2-C3-C4 -174°; C5-C6-C7-C8 60°; C6-C7-C8-C9 59°; C7-C8-C9-C10 63°; C8-C9-C10-C11 162°; C9 on C10 equatorial | 0.038
4: C1-O2-C3-C4 67°; C5-C6-C7-C8 -56°; C6-C7-C8-C9 -177°; C7-C8-C9-C10 -177°; C8-C9-C10-C11 177°; C9 on C10 equatorial | 0.156
5: C1-O2-C3-C4 -174°; C5-C6-C7-C8 -83°; C6-C7-C8-C9 64°; C7-C8-C9-C10 60°; C8-C9-C10-C11 62°; C9 on C10 equatorial | 0.166

**CO[C@H]1CC[C@@](CCO)(B(O)O)CC1**

1: C1-O2-C3-C4 165°; C5-C6-C7-C8 67°; C6-C7-C8-O9 60°; C7-C8-O9-H27 57°; C5-C6-B10-O11 176°; O2 on C3 equatorial; C7 on C6 equatorial; B10 on C6 axial | 0.000
2: C1-O2-C3-C4 -57°; C5-C6-C7-C8 179°; C6-C7-C8-O9 -62°; C7-C8-O9-H27 163°; C5-C6-B10-O11 -52°; O2 on C3 equatorial; C7 on C6 equatorial; B10 on C6 axial | 0.014
3: C1-O2-C3-C4 167°; C5-C6-C7-C8 175°; C6-C7-C8-O9 180°; C7-C8-O9-H27 177°; C5-C6-B10-O11 -45°; O2 on C3 equatorial; C7 on C6 equatorial; B10 on C6 axial | 0.077
4: C1-O2-C3-C4 -56°; C5-C6-C7-C8 -179°; C6-C7-C8-O9 -60°; C7-C8-O9-H27 160°; C5-C6-B10-O11 -53°; O2 on C3 equatorial; C7 on C6 equatorial; B10 on C6 axial | 0.105
5: C1-O2-C3-C4 -56°; C5-C6-C7-C8 177°; C6-C7-C8-O9 180°; C7-C8-O9-H27 55°; C5-C6-B10-O11 134°; O2 on C3 equatorial; C7 on C6 equatorial; B10 on C6 axial | 0.166